## Isomers of C9H9N3O3 (calculated, gas phase, 298.15 K, machine-learned potential, ±0.011 eV)

isomer: enthalpy above the lowest of these (eV)
NC(=O)C/N=C/c1ccc([N+](=O)[O-])cc1: 0.000
NC(=O)C/N=C\c1ccc([N+](=O)[O-])cc1: 0.226